Calculated positions (nm), a relaxed molecule. Atoms in the order of the SMILES, hydrogens last

atom x y z
O1 0.1458 -0.0641 -0.1250
C2 0.0376 -0.1169 -0.1425
C3 -0.0694 -0.1227 -0.0403
C4 -0.0519 -0.1088 0.0919
C5 0.0761 -0.0840 0.1660
C6 0.0799 0.0585 0.2164
C7 0.1206 0.1615 0.1315
C8 0.1213 0.2931 0.1762
C9 0.0808 0.3235 0.3058
C10 0.0398 0.2214 0.3907
C11 0.0396 0.0896 0.3460
C12 0.0030 -0.1782 -0.2770
C13 -0.0957 -0.0921 -0.3513
C14 -0.1936 -0.1503 -0.4429
O15 -0.2329 -0.1056 -0.3128
H16 -0.1687 -0.1426 -0.0785
H17 -0.1406 -0.1152 0.1541
H18 0.1616 -0.1029 0.1018
H19 0.0803 -0.1519 0.2514
H20 0.1519 0.1373 0.0308
H21 0.1538 0.3721 0.1099
H22 0.0814 0.4258 0.3404
H23 0.0085 0.2440 0.4917
H24 0.0084 0.0101 0.4127
H25 -0.0410 -0.2771 -0.2631
H26 0.0951 -0.1867 -0.3344
H27 -0.0652 0.0106 -0.3681
H28 -0.2321 -0.0911 -0.5249
H29 -0.1950 -0.2577 -0.4565

Bonds of each atom but hydrogen, with their lengths:
O1: C2 0.1217
C2: O1 0.1217, C3 0.1481, C12 0.1518
C3: C2 0.1481, C4 0.1341, H16 0.1082
C4: C3 0.1341, C5 0.1500, H17 0.1085
C5: C4 0.1500, C6 0.1512, H18 0.1086, H19 0.1092
C6: C5 0.1512, C7 0.1395, C11 0.1392
C7: C6 0.1395, C8 0.1390, H20 0.1082
C8: C7 0.1390, C9 0.1391, H21 0.1081
C9: C8 0.1391, C10 0.1390, H22 0.1080
C10: C9 0.1390, C11 0.1392, H23 0.1081
C11: C6 0.1392, C10 0.1392, H24 0.1084
C12: C2 0.1518, C13 0.1506, H25 0.1091, H26 0.1089
C13: C12 0.1506, C14 0.1462, O15 0.1431, H27 0.1084
C14: C13 0.1462, O15 0.1431, H28 0.1082, H29 0.1083
O15: C13 0.1431, C14 0.1431

Double bonds: O1=C2, C3=C4
Aromatic bonds: C6:C7, C6:C11, C7:C8, C8:C9, C9:C10, C10:C11

C3=C4 Z: C2 and C5 on the same side

SMILES: O=C(/C=C\Cc1ccccc1)C[C@H]1CO1